Calculated bond dissociation enthalpies (gas phase, 298.15 K, ±0.5 kcal/mol):

CC(=O)NCP(=O)(O)O:

bond	radicals formed	bond dissociation enthalpy (kcal/mol)
C-P	[CH2]NC(C)=O + O=[P](O)O	87.6
C-H	CC(=O)N[CH]P(=O)(O)O + [H]	92.7
C-C	[CH3] + O=[C]NCP(=O)(O)O	93.0
C-N	CC([NH])=O + [CH2]P(=O)(O)O	97.7
C-H	[CH2]C(=O)NCP(=O)(O)O + [H]	98.7
C-N	C[C]=O + [NH]CP(=O)(O)O	100.3
N-H	CC(=O)[N]CP(=O)(O)O + [H]	107.9
O-H	CC(=O)NCP([O])(=O)O + [H]	114.6
O-P	CC(=O)NC[P](=O)O + [OH]	122.0

CC(=O)OCP(=O)(O)O:

bond	radicals formed	bond dissociation enthalpy (kcal/mol)
C-O	CC([O])=O + [CH2]P(=O)(O)O	86.1
C-P	[CH2]OC(C)=O + O=[P](O)O	88.7
C-H	CC(=O)O[CH]P(=O)(O)O + [H]	98.4
C-C	[CH3] + O=[C]OCP(=O)(O)O	98.5
C-H	[CH2]C(=O)OCP(=O)(O)O + [H]	98.9
C-O	C[C]=O + [O]CP(=O)(O)O	100.9
O-H	CC(=O)OCP([O])(=O)O + [H]	116.0
O-P	CC(=O)OC[P](=O)O + [OH]	122.2

CC(C)CP(=O)(O)O:

bond	radicals formed	bond dissociation enthalpy (kcal/mol)
C-C	[CH3] + C[CH]CP(=O)(O)O	87.3
C-C	C[CH]C + [CH2]P(=O)(O)O	88.5
C-P	[CH2]C(C)C + O=[P](O)O	92.5
C-H	C[C](C)CP(=O)(O)O + [H]	95.7
C-H	CC(C)[CH]P(=O)(O)O + [H]	99.5
C-H	[CH2]C(C)CP(=O)(O)O + [H]	101.9
O-H	CC(C)CP([O])(=O)O + [H]	114.7
O-P	CC(C)C[P](=O)O + [OH]	121.0

CCCP(=O)(O)O:

bond	radicals formed	bond dissociation enthalpy (kcal/mol)
C-C	[CH3] + [CH2]CP(=O)(O)O	89.5
C-C	[CH2]C + [CH2]P(=O)(O)O	89.7
C-P	[CH2]CC + O=[P](O)O	92.5
C-H	C[CH]CP(=O)(O)O + [H]	97.9
C-H	CC[CH]P(=O)(O)O + [H]	99.8
C-H	[CH2]CCP(=O)(O)O + [H]	102.1
O-H	CCCP([O])(=O)O + [H]	114.6
O-P	CCC[P](=O)O + [OH]	121.4

CN(C)CP(=O)(O)O:

bond	radicals formed	bond dissociation enthalpy (kcal/mol)
C-N	[CH3] + C[N]CP(=O)(O)O	78.6
C-N	C[N]C + [CH2]P(=O)(O)O	78.6
C-P	[CH2]N(C)C + O=[P](O)O	82.7
C-H	CN(C)[CH]P(=O)(O)O + [H]	88.2
C-H	[CH2]N(C)CP(=O)(O)O + [H]	91.9
O-H	CN(C)CP([O])(=O)O + [H]	93.8
O-P	CN(C)C[P](=O)O + [OH]	119.7

COC(=O)CP(=O)(O)O:

bond	radicals formed	bond dissociation enthalpy (kcal/mol)
C-P	[CH2]C(=O)OC + O=[P](O)O	89.6
C-O	[CH3] + [O]C(=O)CP(=O)(O)O	91.5
C-C	CO[C]=O + [CH2]P(=O)(O)O	95.1
C-H	COC(=O)[CH]P(=O)(O)O + [H]	97.8
C-H	[CH2]OC(=O)CP(=O)(O)O + [H]	100.5
C-O	C[O] + O=[C]CP(=O)(O)O	103.2
O-H	COC(=O)CP([O])(=O)O + [H]	115.9
O-P	COC(=O)C[P](=O)O + [OH]	122.0

COCP(=O)(O)O:

bond	radicals formed	bond dissociation enthalpy (kcal/mol)
C-O	C[O] + [CH2]P(=O)(O)O	81.1
C-O	[CH3] + [O]CP(=O)(O)O	83.0
C-P	[CH2]OC + O=[P](O)O	84.1
C-H	CO[CH]P(=O)(O)O + [H]	92.7
C-H	[CH2]OCP(=O)(O)O + [H]	97.6
O-H	COCP([O])(=O)O + [H]	115.9
O-P	COC[P](=O)O + [OH]	120.5

COc1ccc(CP(=O)(O)O)cc1:

bond	radicals formed	bond dissociation enthalpy (kcal/mol)
C-O	[CH3] + [O]c1ccc(CP(=O)(O)O)cc1	64.6
C-P	[CH2]c1ccc(OC)cc1 + O=[P](O)O	80.6
C-H	COc1ccc([CH]P(=O)(O)O)cc1 + [H]	88.5
C-H	[CH2]Oc1ccc(CP(=O)(O)O)cc1 + [H]	97.7
C-O	C[O] + O=P(O)(O)Cc1cc[c]cc1	102.0
C-C	COc1cc[c]cc1 + [CH2]P(=O)(O)O	104.8
C-H	COc1[c]cc(CP(=O)(O)O)cc1 + [H]	112.6
C-H	COc1c[c]c(CP(=O)(O)O)cc1 + [H]	112.8
O-H	COc1ccc(CP([O])(=O)O)cc1 + [H]	115.0
O-P	COc1ccc(C[P](=O)O)cc1 + [OH]	121.1